## Electron affinities of radicals, calculated (isolated molecules, 298.15 K, ±0.5 kcal/mol)

| radical | anion | electron affinity (kcal/mol) |
| --- | --- | --- |
| CC1=CC[CH]S1(=O)=O | CC1=CC[CH-]S1(=O)=O | 40.4 |